## Vibrations of O=C(NC#Cc1nnco1)N[C@H]1CCCCNCC1, C12H17N5O2 (calculated, gas phase, harmonic)

Frequencies (harmonic, cm-1): 19, 32, 46, 68, 71, 78, 110, 122, 131, 167, 228, 260, 290, 314, 324, 330, 357, 379, 392, 407, 436, 470, 480, 520, 568, 613, 647, 650, 675, 724, 736, 740, 792, 822, 830, 842, 847, 854, 889, 951, 963, 967, 974, 1007, 1009, 1014, 1033, 1061, 1105, 1126, 1131, 1151, 1154, 1174, 1190, 1223, 1244, 1263, 1267, 1282, 1302, 1306, 1337, 1348, 1364, 1376, 1380, 1389, 1398, 1407, 1412, 1430, 1433, 1478, 1485, 1488, 1491, 1506, 1519, 1540, 1551, 1560, 1603, 1786, 2320, 2969, 2971, 3019, 3022, 3027, 3055, 3060, 3067, 3068, 3073, 3075, 3088, 3100, 3301, 3359, 3514, 3639
Zero-point energy: 187.5 kcal/mol
Entropy at 298.15 K (vibrations below 60 cm^-1 counted as 60): 566.9 J/(mol K)
Rotational constants (GHz): 0.553, 0.255, 0.200